## Calculated interaction energies of NC[C@@H]1CCO1 and c1cnc[nH]1, N···H (isolated molecules, molecules kept rigid in the shapes that they have in contact, zero with the same shapes far apart, ±0.4 kJ/mol)

distance (Å): interaction energy (kJ/mol)
1.56: -19
1.76: -37
1.96: -41
2.16: -38
2.36: -34
2.66: -27
2.96: -20
3.46: -13
3.96: -8
4.96: -4
5.96: -2
7.96: -1